**Acidities of COC(=O)CNC(=O)NCC(C)(C)C, calculated (isolated molecules, 298.15 K, machine-learned potential, ±0.03 eV)**

ion formed	atom	deprotonation enthalpy (eV)
COC(=O)[CH-]NC(=O)NCC(C)(C)C	C	15.365
COC(=O)C[N-]C(=O)NCC(C)(C)C	N	15.416
COC(=O)CNC(=O)[N-]CC(C)(C)C	N	15.429